Conformers (computed, gas phase, atoms numbered as in the SMILES, hydrogens last, from a machine-learned potential, ±0.004 eV)

C=CCC(=N)[N+](=O)[O-]

conformer	shape	ΔE (eV)
1	C1-C2-C3-C4 109°; C2-C3-C4-N5 -109°; C3-C4-N6-O7 3°; hydrogen bond N5-H···O8 2.15 Å	0.000
2	C1-C2-C3-C4 17°; C2-C3-C4-N5 -105°; C3-C4-N6-O7 -172°; hydrogen bond N5-H···O7 2.15 Å	0.025
3	C1-C2-C3-C4 -111°; C2-C3-C4-N5 15°; C3-C4-N6-O7 -25°	0.149
4	C1-C2-C3-C4 -110°; C2-C3-C4-N5 -120°; C3-C4-N6-O7 -131°	0.191

C1CS[C@H]2OCNC[C@H]2C1

conformer	shape	ΔE (eV)
1	differs in other angles	0.000
2	O5 on C4 equatorial; C8 on C9 axial; S3 on C4 axial; C10 on C9 equatorial	0.034
3	differs in other angles	0.123
4	differs in other angles	0.287

CS(=O)(=O)[C@H]1[C@H](NNC(F)(F)F)[C@@H](O)CS[C@H]1S(N)(=O)=O

conformer	shape	ΔE (eV)
1	C1-S2-C5-C6 83°; C5-C6-N7-N8 114°; C6-N7-N8-C9 -180°; N7-N8-C9-F10 178°; C6-C13-O14-H30 64°; S2 on C5 equatorial; N7 on C6 equatorial; O14 on C13 equatorial; S18 on C17 axial; hydrogen bond N7-H···O14 2.18 Å; hydrogen bond N8-H···O4 2.01 Å; hydrogen bond N19-H···O4 2.14 Å	0.000
2	C1-S2-C5-C6 -165°; C5-C6-N7-N8 98°; C6-N7-N8-C9 91°; N7-N8-C9-F10 -59°; C6-C13-O14-H30 -43°; S2 on C5 equatorial; N7 on C6 equatorial; O14 on C13 equatorial; S18 on C17 axial; hydrogen bond N8-H···O4 2.02 Å	0.069
3	C1-S2-C5-C6 -172°; C5-C6-N7-N8 -65°; C6-N7-N8-C9 -117°; N7-N8-C9-F10 -43°; C6-C13-O14-H30 -100°; S2 on C5 equatorial; N7 on C6 equatorial; O14 on C13 equatorial; S18 on C17 axial; hydrogen bond N8-H···O3 2.13 Å; hydrogen bond N19-H···O4 2.08 Å	0.101
4	C1-S2-C5-C6 -31°; C5-C6-N7-N8 142°; C6-N7-N8-C9 170°; N7-N8-C9-F10 -58°; C6-C13-O14-H30 -159°; S2 on C5 equatorial; N7 on C6 equatorial; O14 on C13 equatorial; S18 on C17 axial; hydrogen bond N7-H···O4 2.15 Å; hydrogen bond N8-H···O14 2.11 Å; hydrogen bond N19-H···O3 2.00 Å	0.178

CC(C)[C@H](Cl)CCCC#N

conformer	shape	ΔE (eV)
1	C1-C2-C4-Cl5 63°; C2-C4-C6-C7 -178°; C4-C6-C7-C8 53°; C6-C7-C8-C9 53°	0.000
2	C1-C2-C4-Cl5 -61°; C2-C4-C6-C7 176°; C4-C6-C7-C8 53°; C6-C7-C8-C9 52°	0.010
3	C1-C2-C4-Cl5 -62°; C2-C4-C6-C7 57°; C4-C6-C7-C8 -180°; C6-C7-C8-C9 63°	0.026
4	C1-C2-C4-Cl5 -63°; C2-C4-C6-C7 -170°; C4-C6-C7-C8 176°; C6-C7-C8-C9 60°	0.036
5	C1-C2-C4-Cl5 -63°; C2-C4-C6-C7 -169°; C4-C6-C7-C8 179°; C6-C7-C8-C9 -178°	0.047

O=C(CO)[C@H](O)c1ccccc1

conformer	shape	ΔE (eV)
1	O1-C2-C3-O4 -7°; C2-C3-O4-H15 7°; O1-C2-C5-O6 -5°; C2-C5-O6-H17 8°; C2-C5-C7-C8 -97°; hydrogen bond O4-H···O1 2.06 Å; hydrogen bond O6-H···O1 2.00 Å	0.000
2	O1-C2-C3-O4 -166°; C2-C3-O4-H15 -76°; O1-C2-C5-O6 5°; C2-C5-O6-H17 -2°; C2-C5-C7-C8 -120°; hydrogen bond O6-H···O1 1.98 Å	0.075
3	O1-C2-C3-O4 -3°; C2-C3-O4-H15 2°; O1-C2-C5-O6 -159°; C2-C5-O6-H17 -174°; C2-C5-C7-C8 -86°; hydrogen bond O4-H···O1 2.04 Å	0.084
4	O1-C2-C3-O4 7°; C2-C3-O4-H15 -8°; O1-C2-C5-O6 -110°; C2-C5-O6-H17 69°; C2-C5-C7-C8 -71°; hydrogen bond O4-H···O1 2.05 Å	0.155

NC(=O)COC(=O)C(N)N

conformer	shape	ΔE (eV)
1	H11-N1-C2-O3 -178°; N1-C2-C4-O5 1°; C2-C4-O5-C6 -88°; C4-O5-C6-O7 -11°; O5-C6-C8-N9 149°	0.000
2	H11-N1-C2-O3 -177°; N1-C2-C4-O5 0°; C2-C4-O5-C6 -84°; C4-O5-C6-O7 -12°; O5-C6-C8-N9 -54°; hydrogen bond N1-H···N9 2.30 Å	0.009
3	H11-N1-C2-O3 -161°; N1-C2-C4-O5 -163°; C2-C4-O5-C6 67°; C4-O5-C6-O7 9°; O5-C6-C8-N9 88°	0.068
4	H11-N1-C2-O3 2°; N1-C2-C4-O5 -10°; C2-C4-O5-C6 166°; C4-O5-C6-O7 3°; O5-C6-C8-N9 -142°	0.076